Conformers, computed (isolated molecules, atoms numbered as in the SMILES, hydrogens last, from a machine-learned potential, ±0.1 kcal/mol):

CC(=O)OCN(C=O)CC=O

conformer: shape | ΔE (kcal/mol)
1: C1-C2-O4-C5 173°; C2-O4-C5-N6 -84°; O4-C5-N6-C7 -86°; C5-N6-C7-O8 174°; C5-N6-C9-C10 -94° | 0.00
2: C1-C2-O4-C5 176°; C2-O4-C5-N6 -81°; O4-C5-N6-C7 108°; C5-N6-C7-O8 179°; C5-N6-C9-C10 -71° | 1.01
3: C1-C2-O4-C5 175°; C2-O4-C5-N6 -82°; O4-C5-N6-C7 -84°; C5-N6-C7-O8 -6°; C5-N6-C9-C10 -91° | 1.72
4: C1-C2-O4-C5 177°; C2-O4-C5-N6 -175°; O4-C5-N6-C7 -99°; C5-N6-C7-O8 171°; C5-N6-C9-C10 -78° | 2.74
5: C1-C2-O4-C5 -180°; C2-O4-C5-N6 -179°; O4-C5-N6-C7 96°; C5-N6-C7-O8 -176°; C5-N6-C9-C10 -83° | 3.78

CC(=O)OCN(C=O)CCC#N

1: C1-C2-O4-C5 -174°; C2-O4-C5-N6 83°; O4-C5-N6-C7 -102°; C5-N6-C7-O8 -179°; C5-N6-C9-C10 -61° | 0.00
2: C1-C2-O4-C5 176°; C2-O4-C5-N6 -163°; O4-C5-N6-C7 -87°; C5-N6-C7-O8 171°; C5-N6-C9-C10 -91° | 0.46
3: C1-C2-O4-C5 -176°; C2-O4-C5-N6 81°; O4-C5-N6-C7 -106°; C5-N6-C7-O8 -180°; C5-N6-C9-C10 103° | 0.63
4: C1-C2-O4-C5 179°; C2-O4-C5-N6 -179°; O4-C5-N6-C7 98°; C5-N6-C7-O8 -177°; C5-N6-C9-C10 -108° | 0.79
5: C1-C2-O4-C5 180°; C2-O4-C5-N6 179°; O4-C5-N6-C7 -98°; C5-N6-C7-O8 173°; C5-N6-C9-C10 -95° | 1.31

CC(=O)OCN(C=O)COC(C)=O

1: C1-C2-O4-C5 -180°; C2-O4-C5-N6 -79°; O4-C5-N6-C7 -85°; C5-N6-C7-O8 5°; C5-N6-C9-O10 73° | 0.00
2: C1-C2-O4-C5 -180°; C2-O4-C5-N6 -80°; O4-C5-N6-C7 -86°; C5-N6-C7-O8 6°; C5-N6-C9-O10 72° | 0.00
3: C1-C2-O4-C5 -172°; C2-O4-C5-N6 75°; O4-C5-N6-C7 -104°; C5-N6-C7-O8 174°; C5-N6-C9-O10 -85° | 0.02
4: C1-C2-O4-C5 178°; C2-O4-C5-N6 179°; O4-C5-N6-C7 99°; C5-N6-C7-O8 -1°; C5-N6-C9-O10 -78° | 1.47
5: C1-C2-O4-C5 -180°; C2-O4-C5-N6 -177°; O4-C5-N6-C7 -101°; C5-N6-C7-O8 0°; C5-N6-C9-O10 78° | 1.47

CC(=O)OCN(C=O)C[S@](C)=O

1: C1-C2-O4-C5 176°; C2-O4-C5-N6 -69°; O4-C5-N6-C7 122°; C5-N6-C7-O8 172°; C5-N6-C9-S10 96° | 0.00
2: C1-C2-O4-C5 177°; C2-O4-C5-N6 -81°; O4-C5-N6-C7 105°; C5-N6-C7-O8 179°; C5-N6-C9-S10 -85° | 0.96
3: C1-C2-O4-C5 177°; C2-O4-C5-N6 -95°; O4-C5-N6-C7 -105°; C5-N6-C7-O8 -178°; C5-N6-C9-S10 -104° | 1.08
4: C1-C2-O4-C5 180°; C2-O4-C5-N6 78°; O4-C5-N6-C7 78°; C5-N6-C7-O8 179°; C5-N6-C9-S10 -83° | 1.28
5: C1-C2-O4-C5 179°; C2-O4-C5-N6 176°; O4-C5-N6-C7 -94°; C5-N6-C7-O8 176°; C5-N6-C9-S10 84° | 1.62

CC(=O)OCN(C=O)C[N+](=O)[O-]

1: C1-C2-O4-C5 175°; C2-O4-C5-N6 -82°; O4-C5-N6-C7 -86°; C5-N6-C7-O8 175°; C5-N6-C9-N10 -93° | 0.00
2: C1-C2-O4-C5 -172°; C2-O4-C5-N6 78°; O4-C5-N6-C7 -104°; C5-N6-C7-O8 176°; C5-N6-C9-N10 -87° | 0.04
3: C1-C2-O4-C5 -179°; C2-O4-C5-N6 77°; O4-C5-N6-C7 85°; C5-N6-C7-O8 174°; C5-N6-C9-N10 -80° | 0.66
4: C1-C2-O4-C5 177°; C2-O4-C5-N6 -79°; O4-C5-N6-C7 112°; C5-N6-C7-O8 175°; C5-N6-C9-N10 -81° | 0.81

CC(=O)OCN(C=O)Cc1ccc(N)cc1

1: C1-C2-O4-C5 -170°; C2-O4-C5-N6 73°; O4-C5-N6-C7 -109°; C5-N6-C7-O8 175°; C5-N6-C9-C10 -80° | 0.00
2: C1-C2-O4-C5 176°; C2-O4-C5-N6 -82°; O4-C5-N6-C7 110°; C5-N6-C7-O8 176°; C5-N6-C9-C10 -72° | 1.12
3: C1-C2-O4-C5 -178°; C2-O4-C5-N6 82°; O4-C5-N6-C7 -110°; C5-N6-C7-O8 -176°; C5-N6-C9-C10 71° | 1.23
4: C1-C2-O4-C5 179°; C2-O4-C5-N6 98°; O4-C5-N6-C7 97°; C5-N6-C7-O8 177°; C5-N6-C9-C10 -75° | 1.56
5: C1-C2-O4-C5 -179°; C2-O4-C5-N6 -86°; O4-C5-N6-C7 -89°; C5-N6-C7-O8 2°; C5-N6-C9-C10 61° | 2.16